# Weakest bonds, calculated (isolated molecules, 298.15 K, from a machine-learned potential, ±2 kJ/mol)

| molecule | weakest bond | bond dissociation enthalpy (kJ/mol) |
| --- | --- | --- |
| CC(C)(C)Cc1cccc(C(=O)OO)c1 | O-O | 189 |
| COOC=CCCl | O-O | 63 |
| O=C(CO)OO[N+](=O)[O-] | N-O | 118 |
| NCOO | O-O | 188 |
| CN(COc1ccccc1)[N+](=O)[O-] | N-N | 198 |